## Bond dissociation enthalpies (calculated, isolated molecules, 298.15 K, some bonds left out, from a machine-learned potential, ±2 kJ/mol)

### C#Cc1ccnc([N+](=O)[O-])c1

{"bond": "C-C", "radicals_formed": "[C]#C + O=[N+]([O-])c1c[c]ccn1", "bond_dissociation_enthalpy_kj_per_mol": 581}
{"bond": "C-H", "radicals_formed": "[C]#Cc1ccnc([N+](=O)[O-])c1 + [H] (hydrogen atom)", "bond_dissociation_enthalpy_kj_per_mol": 562}
{"bond": "C-H", "radicals_formed": "C#Cc1[c]cnc([N+](=O)[O-])c1 + [H] (hydrogen atom)", "bond_dissociation_enthalpy_kj_per_mol": 484}
{"bond": "C-H", "radicals_formed": "C#Cc1c[c]nc([N+](=O)[O-])c1 + [H] (hydrogen atom)", "bond_dissociation_enthalpy_kj_per_mol": 457}
{"bond": "C-H", "radicals_formed": "C#Cc1[c]c([N+](=O)[O-])ncc1 + [H] (hydrogen atom)", "bond_dissociation_enthalpy_kj_per_mol": 488}
{"bond": "C-N", "radicals_formed": "C#Cc1c[c]ncc1 + O=[N+][O-]", "bond_dissociation_enthalpy_kj_per_mol": 275}

### N#Cc1ccc2c(O)c[nH]c2c1

{"bond": "C-C", "radicals_formed": "[C]#N + Oc1c[nH]c2c[c]ccc12", "bond_dissociation_enthalpy_kj_per_mol": 566}
{"bond": "C-O", "radicals_formed": "N#Cc1ccc2[c]c[nH]c2c1 + [OH] (hydroxyl radical)", "bond_dissociation_enthalpy_kj_per_mol": 473}
{"bond": "C-H", "radicals_formed": "N#Cc1[c]cc2c(O)c[nH]c2c1 + [H] (hydrogen atom)", "bond_dissociation_enthalpy_kj_per_mol": 481}
{"bond": "C-H", "radicals_formed": "N#Cc1c[c]c2c(O)c[nH]c2c1 + [H] (hydrogen atom)", "bond_dissociation_enthalpy_kj_per_mol": 474}
{"bond": "O-H", "radicals_formed": "N#Cc1ccc2c([O])c[nH]c2c1 + [H] (hydrogen atom)", "bond_dissociation_enthalpy_kj_per_mol": 321}
{"bond": "C-H", "radicals_formed": "N#Cc1ccc2c(O)[c][nH]c2c1 + [H] (hydrogen atom)", "bond_dissociation_enthalpy_kj_per_mol": 477}
{"bond": "N-H", "radicals_formed": "N#Cc1ccc2c(c1)[N]C=C2O + [H] (hydrogen atom)", "bond_dissociation_enthalpy_kj_per_mol": 356}
{"bond": "C-H", "radicals_formed": "N#Cc1[c]c2[nH]cc(O)c2cc1 + [H] (hydrogen atom)", "bond_dissociation_enthalpy_kj_per_mol": 483}

### CC(=O)NCCC(C)NC(C)=O

{"bond": "C-C", "radicals_formed": "[CH3] (methyl radical) + CC(=O)NC(C)CCN[C]=O", "bond_dissociation_enthalpy_kj_per_mol": 370}
{"bond": "C-N", "radicals_formed": "C[C]=O (acetyl radical) + CC(=O)NC(C)CC[NH]", "bond_dissociation_enthalpy_kj_per_mol": 421}
{"bond": "C-N", "radicals_formed": "CC([NH])=O + [CH2]CC(C)NC(C)=O", "bond_dissociation_enthalpy_kj_per_mol": 421}
{"bond": "C-C", "radicals_formed": "[CH2]NC(C)=O + [CH2]C(C)NC(C)=O", "bond_dissociation_enthalpy_kj_per_mol": 372}
{"bond": "C-C", "radicals_formed": "[CH2]CNC(C)=O + C[CH]NC(C)=O", "bond_dissociation_enthalpy_kj_per_mol": 373}
{"bond": "C-N", "radicals_formed": "C[CH]CCNC(C)=O + CC([NH])=O", "bond_dissociation_enthalpy_kj_per_mol": 422}
{"bond": "C-N", "radicals_formed": "CC(=O)NCCC(C)[NH] + C[C]=O (acetyl radical)", "bond_dissociation_enthalpy_kj_per_mol": 419}
{"bond": "C-C", "radicals_formed": "CC(=O)NCCC(C)N[C]=O + [CH3] (methyl radical)", "bond_dissociation_enthalpy_kj_per_mol": 375}
{"bond": "C-H", "radicals_formed": "[CH2]C(=O)NCCC(C)NC(C)=O + [H] (hydrogen atom)", "bond_dissociation_enthalpy_kj_per_mol": 411}
{"bond": "N-H", "radicals_formed": "CC(=O)[N]CCC(C)NC(C)=O + [H] (hydrogen atom)", "bond_dissociation_enthalpy_kj_per_mol": 460}
{"bond": "C-H", "radicals_formed": "CC(=O)N[CH]CC(C)NC(C)=O + [H] (hydrogen atom)", "bond_dissociation_enthalpy_kj_per_mol": 394}
{"bond": "C-H", "radicals_formed": "CC(=O)NC[CH]C(C)NC(C)=O + [H] (hydrogen atom)", "bond_dissociation_enthalpy_kj_per_mol": 422}
{"bond": "C-H", "radicals_formed": "C[C](CCNC(C)=O)NC(C)=O + [H] (hydrogen atom)", "bond_dissociation_enthalpy_kj_per_mol": 402}
{"bond": "C-H", "radicals_formed": "[CH2]C(CCNC(C)=O)NC(C)=O + [H] (hydrogen atom)", "bond_dissociation_enthalpy_kj_per_mol": 427}
{"bond": "N-H", "radicals_formed": "CC(=O)[N]C(C)CCNC(C)=O + [H] (hydrogen atom)", "bond_dissociation_enthalpy_kj_per_mol": 454}
{"bond": "C-H", "radicals_formed": "[CH2]C(=O)NC(C)CCNC(C)=O + [H] (hydrogen atom)", "bond_dissociation_enthalpy_kj_per_mol": 412}

### NC(=O)c1cccc(CCCc2ccccc2)c1

{"bond": "C-N", "radicals_formed": "[NH2] (amino radical) + O=[C]c1cccc(CCCc2ccccc2)c1", "bond_dissociation_enthalpy_kj_per_mol": 414}
{"bond": "C-C", "radicals_formed": "N[C]=O + [c]1cccc(CCCc2ccccc2)c1", "bond_dissociation_enthalpy_kj_per_mol": 426}
{"bond": "C-C", "radicals_formed": "NC(=O)c1c[c]ccc1 + [CH2]CCc1ccccc1", "bond_dissociation_enthalpy_kj_per_mol": 440}
{"bond": "C-C", "radicals_formed": "[CH2]c1cccc(C(N)=O)c1 + [CH2]Cc1ccccc1", "bond_dissociation_enthalpy_kj_per_mol": 335}
{"bond": "C-C", "radicals_formed": "[CH2]Cc1cccc(C(N)=O)c1 + [CH2]c1ccccc1 (benzyl radical)", "bond_dissociation_enthalpy_kj_per_mol": 334}
{"bond": "C-C", "radicals_formed": "[CH2]CCc1cccc(C(N)=O)c1 + [c]1ccccc1 (phenyl radical)", "bond_dissociation_enthalpy_kj_per_mol": 438}
{"bond": "N-H", "radicals_formed": "[NH]C(=O)c1cccc(CCCc2ccccc2)c1 + [H] (hydrogen atom)", "bond_dissociation_enthalpy_kj_per_mol": 465}
{"bond": "C-H", "radicals_formed": "NC(=O)c1[c]ccc(CCCc2ccccc2)c1 + [H] (hydrogen atom)", "bond_dissociation_enthalpy_kj_per_mol": 468}
{"bond": "C-H", "radicals_formed": "NC(=O)c1c[c]cc(CCCc2ccccc2)c1 + [H] (hydrogen atom)", "bond_dissociation_enthalpy_kj_per_mol": 471}
{"bond": "C-H", "radicals_formed": "NC(=O)c1cc[c]c(CCCc2ccccc2)c1 + [H] (hydrogen atom)", "bond_dissociation_enthalpy_kj_per_mol": 471}
{"bond": "C-H", "radicals_formed": "NC(=O)c1cccc([CH]CCc2ccccc2)c1 + [H] (hydrogen atom)", "bond_dissociation_enthalpy_kj_per_mol": 376}
{"bond": "C-H", "radicals_formed": "NC(=O)c1cccc(C[CH]Cc2ccccc2)c1 + [H] (hydrogen atom)", "bond_dissociation_enthalpy_kj_per_mol": 411}
{"bond": "C-H", "radicals_formed": "NC(=O)c1cccc(CC[CH]c2ccccc2)c1 + [H] (hydrogen atom)", "bond_dissociation_enthalpy_kj_per_mol": 369}
{"bond": "C-H", "radicals_formed": "NC(=O)c1cccc(CCCc2[c]cccc2)c1 + [H] (hydrogen atom)", "bond_dissociation_enthalpy_kj_per_mol": 472}
{"bond": "C-H", "radicals_formed": "NC(=O)c1cccc(CCCc2c[c]ccc2)c1 + [H] (hydrogen atom)", "bond_dissociation_enthalpy_kj_per_mol": 470}
{"bond": "C-H", "radicals_formed": "NC(=O)c1cccc(CCCc2cc[c]cc2)c1 + [H] (hydrogen atom)", "bond_dissociation_enthalpy_kj_per_mol": 473}
{"bond": "C-H", "radicals_formed": "NC(=O)c1[c]c(CCCc2ccccc2)ccc1 + [H] (hydrogen atom)", "bond_dissociation_enthalpy_kj_per_mol": 464}

### CCCC(=O)N=CF

{"bond": "C-C", "radicals_formed": "[CH3] (methyl radical) + [CH2]CC(=O)N=CF", "bond_dissociation_enthalpy_kj_per_mol": 375}
{"bond": "C-C", "radicals_formed": "[CH2]C (ethyl radical) + [CH2]C(=O)N=CF", "bond_dissociation_enthalpy_kj_per_mol": 353}
{"bond": "C-C", "radicals_formed": "[CH2]CC + O=[C]N=CF", "bond_dissociation_enthalpy_kj_per_mol": 362}
{"bond": "C-N", "radicals_formed": "CCC[C]=O + [N]=CF", "bond_dissociation_enthalpy_kj_per_mol": 354}
{"bond": "C-F", "radicals_formed": "[CH]=NC(=O)CCC + [F] (fluorine atom)", "bond_dissociation_enthalpy_kj_per_mol": 499}
{"bond": "C-H", "radicals_formed": "[CH2]CCC(=O)N=CF + [H] (hydrogen atom)", "bond_dissociation_enthalpy_kj_per_mol": 425}
{"bond": "C-H", "radicals_formed": "C[CH]CC(=O)N=CF + [H] (hydrogen atom)", "bond_dissociation_enthalpy_kj_per_mol": 414}
{"bond": "C-H", "radicals_formed": "CC[CH]C(=O)N=CF + [H] (hydrogen atom)", "bond_dissociation_enthalpy_kj_per_mol": 386}
{"bond": "C-H", "radicals_formed": "CCCC(=O)N=[C]F + [H] (hydrogen atom)", "bond_dissociation_enthalpy_kj_per_mol": 440}

### COP(C)(=O)OCC(F)(F)F

{"bond": "C-O", "radicals_formed": "[CH3] (methyl radical) + CP([O])(=O)OCC(F)(F)F", "bond_dissociation_enthalpy_kj_per_mol": 385}
{"bond": "O-P", "radicals_formed": "C[O] (methoxy radical) + C[P](=O)OCC(F)(F)F", "bond_dissociation_enthalpy_kj_per_mol": 467}
{"bond": "C-P", "radicals_formed": "CO[P](=O)OCC(F)(F)F + [CH3] (methyl radical)", "bond_dissociation_enthalpy_kj_per_mol": 399}
{"bond": "O-P", "radicals_formed": "CO[P](C)=O + [O]CC(F)(F)F", "bond_dissociation_enthalpy_kj_per_mol": 466}
{"bond": "C-O", "radicals_formed": "COP(C)([O])=O + [CH2]C(F)(F)F", "bond_dissociation_enthalpy_kj_per_mol": 383}
{"bond": "C-C", "radicals_formed": "[CH2]OP(C)(=O)OC + F[C](F)F", "bond_dissociation_enthalpy_kj_per_mol": 407}
{"bond": "C-F", "radicals_formed": "COP(C)(=O)OC[C](F)F + [F] (fluorine atom)", "bond_dissociation_enthalpy_kj_per_mol": 531}
{"bond": "C-H", "radicals_formed": "[CH2]OP(C)(=O)OCC(F)(F)F + [H] (hydrogen atom)", "bond_dissociation_enthalpy_kj_per_mol": 418}
{"bond": "C-H", "radicals_formed": "[CH2]P(=O)(OC)OCC(F)(F)F + [H] (hydrogen atom)", "bond_dissociation_enthalpy_kj_per_mol": 435}
{"bond": "C-H", "radicals_formed": "COP(C)(=O)O[CH]C(F)(F)F + [H] (hydrogen atom)", "bond_dissociation_enthalpy_kj_per_mol": 416}

### CC(=O)NC(NC(=O)c1ccccc1)S(C)(=O)=O

{"bond": "C-C", "radicals_formed": "[CH3] (methyl radical) + CS(=O)(=O)C(N[C]=O)NC(=O)c1ccccc1", "bond_dissociation_enthalpy_kj_per_mol": 380}
{"bond": "C-N", "radicals_formed": "C[C]=O (acetyl radical) + CS(=O)(=O)C([NH])NC(=O)c1ccccc1", "bond_dissociation_enthalpy_kj_per_mol": 399}
{"bond": "C-N", "radicals_formed": "CC([NH])=O + CS(=O)(=O)[CH]NC(=O)c1ccccc1", "bond_dissociation_enthalpy_kj_per_mol": 373}
{"bond": "C-N", "radicals_formed": "CC(=O)N[CH]S(C)(=O)=O + [NH]C(=O)c1ccccc1", "bond_dissociation_enthalpy_kj_per_mol": 370}
{"bond": "C-N", "radicals_formed": "CC(=O)NC([NH])S(C)(=O)=O + O=[C]c1ccccc1", "bond_dissociation_enthalpy_kj_per_mol": 400}
{"bond": "C-C", "radicals_formed": "CC(=O)NC(N[C]=O)S(C)(=O)=O + [c]1ccccc1 (phenyl radical)", "bond_dissociation_enthalpy_kj_per_mol": 436}
{"bond": "C-S", "radicals_formed": "CC(=O)N[CH]NC(=O)c1ccccc1 + C[S](=O)=O", "bond_dissociation_enthalpy_kj_per_mol": 250}
{"bond": "C-H", "radicals_formed": "[CH2]C(=O)NC(NC(=O)c1ccccc1)S(C)(=O)=O + [H] (hydrogen atom)", "bond_dissociation_enthalpy_kj_per_mol": 413}
{"bond": "N-H", "radicals_formed": "CC(=O)[N]C(NC(=O)c1ccccc1)S(C)(=O)=O + [H] (hydrogen atom)", "bond_dissociation_enthalpy_kj_per_mol": 453}
{"bond": "C-H", "radicals_formed": "CC(=O)N[C](NC(=O)c1ccccc1)S(C)(=O)=O + [H] (hydrogen atom)", "bond_dissociation_enthalpy_kj_per_mol": 375}
{"bond": "N-H", "radicals_formed": "CC(=O)NC([N]C(=O)c1ccccc1)S(C)(=O)=O + [H] (hydrogen atom)", "bond_dissociation_enthalpy_kj_per_mol": 449}
{"bond": "C-H", "radicals_formed": "CC(=O)NC(NC(=O)c1[c]cccc1)S(C)(=O)=O + [H] (hydrogen atom)", "bond_dissociation_enthalpy_kj_per_mol": 468}
{"bond": "C-H", "radicals_formed": "CC(=O)NC(NC(=O)c1c[c]ccc1)S(C)(=O)=O + [H] (hydrogen atom)", "bond_dissociation_enthalpy_kj_per_mol": 472}
{"bond": "C-H", "radicals_formed": "CC(=O)NC(NC(=O)c1cc[c]cc1)S(C)(=O)=O + [H] (hydrogen atom)", "bond_dissociation_enthalpy_kj_per_mol": 472}
{"bond": "C-H", "radicals_formed": "[CH2]S(=O)(=O)C(NC(C)=O)NC(=O)c1ccccc1 + [H] (hydrogen atom)", "bond_dissociation_enthalpy_kj_per_mol": 439}

### C=Cc1cccc(F)n1

{"bond": "C-C", "radicals_formed": "[CH]=C (vinyl radical) + Fc1ccc[c]n1", "bond_dissociation_enthalpy_kj_per_mol": 478}
{"bond": "C-F", "radicals_formed": "C=Cc1ccc[c]n1 + [F] (fluorine atom)", "bond_dissociation_enthalpy_kj_per_mol": 528}
{"bond": "C-H", "radicals_formed": "[CH]=Cc1cccc(F)n1 + [H] (hydrogen atom)", "bond_dissociation_enthalpy_kj_per_mol": 468}
{"bond": "C-H", "radicals_formed": "C=[C]c1cccc(F)n1 + [H] (hydrogen atom)", "bond_dissociation_enthalpy_kj_per_mol": 444}
{"bond": "C-H", "radicals_formed": "C=Cc1[c]ccc(F)n1 + [H] (hydrogen atom)", "bond_dissociation_enthalpy_kj_per_mol": 479}
{"bond": "C-H", "radicals_formed": "C=Cc1c[c]cc(F)n1 + [H] (hydrogen atom)", "bond_dissociation_enthalpy_kj_per_mol": 472}
{"bond": "C-H", "radicals_formed": "C=Cc1cc[c]c(F)n1 + [H] (hydrogen atom)", "bond_dissociation_enthalpy_kj_per_mol": 483}